Bond dissociation enthalpies, computed (gas phase, 298.15 K, ±0.5 kcal/mol):

**Nc1ncccc1Br**

bond,radicals formed,bond dissociation enthalpy (kcal/mol)
C-H,Nc1nc[c]cc1Br + [H],114.5
C-H,Nc1ncc[c]c1Br + [H],113.2
C-H,Nc1n[c]ccc1Br + [H],108.0
C-N,[NH2] + Brc1[c]nccc1,107.6
N-H,[NH]c1ncccc1Br + [H],97.6
C-Br,Nc1[c]cccn1 + [Br],82.9

**CCc1cccc(NC(=O)CCl)c1**

bond,radicals formed,bond dissociation enthalpy (kcal/mol)
C-H,CCc1cc[c]c(NC(=O)CCl)c1 + [H],113.6
C-H,CCc1[c]c(NC(=O)CCl)ccc1 + [H],113.3
C-H,CCc1[c]ccc(NC(=O)CCl)c1 + [H],113.3
C-N,CCc1c[c]ccc1 + [NH]C(=O)CCl,113.3
C-H,CCc1c[c]cc(NC(=O)CCl)c1 + [H],112.7
C-C,[CH2]C + O=C(CCl)Nc1c[c]ccc1,102.5
C-H,[CH2]Cc1cccc(NC(=O)CCl)c1 + [H],101.9
N-H,CCc1cccc([N]C(=O)CCl)c1 + [H],98.2
C-H,CCc1cccc(NC(=O)[CH]Cl)c1 + [H],93.0
C-H,C[CH]c1cccc(NC(=O)CCl)c1 + [H],87.7
C-N,CCc1cccc([NH])c1 + O=[C]CCl,85.6
C-C,CCc1cccc(N[C]=O)c1 + [CH2]Cl,85.2
C-Cl,[CH2]C(=O)Nc1cccc(CC)c1 + [Cl],79.8
C-C,[CH3] + [CH2]c1cccc(NC(=O)CCl)c1,77.8